# Heats of reaction (computed, isolated molecules, 298.15 K, from a machine-learned potential, ±0.03 eV)

| reaction | type | reaction enthalpy (eV) | Gibbs energy of reaction (eV) |
| --- | --- | --- | --- |
| NC(=O)c1cnc(O)cn1 + chlorine, ClCl -> NC(=O)c1cnc(O)c(Cl)n1 + hydrogen chloride, Cl | chlorination of the aromatic ring | -1.227 | -1.204 |
| NCc1cnc(Br)cn1 + hydrogen chloride, Cl -> NCc1cnc(Cl)cn1 + hydrogen bromide, Br | exchange of bromine for chlorine | 0.029 | 0.029 |